Enthalpies of homolysis, computed (isolated molecules, 298.15 K, ±2 kJ/mol)

CCCCCCN(C)C:

bond: radicals formed; enthalpy of homolysis (kJ/mol)
C-H: [CH2]CCCCCN(C)C + [H] (hydrogen atom); 424
C-H: CCC[CH]CCN(C)C + [H] (hydrogen atom); 414
C-H: CC[CH]CCCN(C)C + [H] (hydrogen atom); 414
C-H: C[CH]CCCCN(C)C + [H] (hydrogen atom); 413
C-H: CCCC[CH]CN(C)C + [H] (hydrogen atom); 412
C-H: [CH2]N(C)CCCCCC + [H] (hydrogen atom); 387
C-H: CCCCC[CH]N(C)C + [H] (hydrogen atom); 385
C-C: [CH3] (methyl radical) + [CH2]CCCCN(C)C; 374
C-C: [CH2]CC + [CH2]CCN(C)C; 371
C-C: [CH2]CCC + [CH2]CN(C)C; 370
C-C: [CH2]C (ethyl radical) + [CH2]CCCN(C)C; 369
C-C: [CH2]CCCC + [CH2]N(C)C; 337
C-N: [CH2]CCCCC + C[N]C; 331
C-N: CCCCCC[N]C + [CH3] (methyl radical); 328

CCOC=C[Si](C)(C)C:

C-H: CCO[C]=C[Si](C)(C)C + [H] (hydrogen atom); 450
C-Si: [CH]=COCC + C[Si](C)C; 447
C-H: CCOC=[C][Si](C)(C)C + [H] (hydrogen atom); 438
C-H: [CH2]COC=C[Si](C)(C)C + [H] (hydrogen atom); 432
C-H: [CH2][Si](C)(C)C=COCC + [H] (hydrogen atom); 424
C-O: CC[O] + [CH]=C[Si](C)(C)C; 419
C-H: C[CH]OC=C[Si](C)(C)C + [H] (hydrogen atom); 406
C-Si: CCOC=C[Si](C)C + [CH3] (methyl radical); 383
C-C: [CH3] (methyl radical) + [CH2]OC=C[Si](C)(C)C; 374
C-O: [CH2]C (ethyl radical) + C[Si](C)(C)C=C[O]; 276